**Tautomeric equilibria, computed (isolated molecules, 298.15 K, ±1.9 kJ/mol)**

tautomer A	tautomer B	ΔH (A to B) (kJ/mol)	ΔG (A to B) (kJ/mol)
COC(N)C(=O)OCCO	COC(N)=C(O)OCCO	108	106
COC(N)C(=O)OCCO	COC(=N)C(O)OCCO	43	43
C#Cc1cccc(S(=O)(=O)NCNC(C)=O)c1	C#Cc1cccc(S(=O)(=O)NCNC(=C)O)c1	121	122
C#Cc1cccc(S(=O)(=O)NCNC(C)=O)c1	C#Cc1cccc(S(=O)(=O)NCN=C(C)O)c1	65	67
O=Cc1cccc(C(=O)OCC(=O)O)c1	O=Cc1cccc(C(=O)OC=C(O)O)c1	103	104
CN(CCl)C(=O)CCN	CN(CCl)C(O)=CCN	69	74
CC(=O)NCC(Cl)CCC(C)(C)C	C=C(O)NCC(Cl)CCC(C)(C)C	112	113
CC(=O)NCC(Cl)CCC(C)(C)C	CC(O)=NCC(Cl)CCC(C)(C)C	61	60
COC(=O)CC(C)O[N+](=O)[O-]	COC(O)=CC(C)O[N+](=O)[O-]	98	100
O=C(O)C1C=C([SiH3])C1	OC(O)=C1C=C([SiH3])C1	100	97
CC(=O)c1nccnn1	C=C(O)c1nccnn1	16	20
CCC(=O)NCOC(C)=O	CC=C(O)NCOC(C)=O	98	102
CCC(=O)NCOC(C)=O	C=C(O)OCNC(=O)CC	109	115
CCC(=O)NCOC(C)=O	C=C(O)OCN=C(O)CC	171	176
CCC(=O)NCOC(C)=O	CCC(O)=NCOC(C)=O	57	61
CON1CCC(C(C)C)CC1=O	CON1CCC(C(C)C)C=C1O	76	78
COOC(=O)CC(C)=O	C=C(O)CC(=O)OOC	41	46
COOC(=O)CC(C)=O	COOC(=O)C=C(C)O	-10	-4
COOC(=O)CC(C)=O	C=C(O)C=C(O)OOC	116	120
COOC(=O)CC(C)=O	COOC(O)=CC(C)=O	24	27
COC1CC(C(C)=O)CO1	C=C(O)C1COC(OC)C1	44	48
COC1CC(C(C)=O)CO1	COC1CC(=C(C)O)CO1	41	40